# Geometry and vibrations, computed (isolated molecules, Å, at the energy minimum)

## C#C[C@@H]1CCCC[C@@H](OCCS(C)(=O)=O)[C@H]1C#Cc1ccccc1, C20H24O3S

Frequencies (harmonic, cm-1): 18, 32, 34, 45, 50, 68, 77, 93, 101, 107, 123, 136, 156, 190, 212, 223, 233, 240, 263, 289, 304, 315, 333, 347, 362, 395, 403, 410, 424, 463, 473, 497, 505, 527, 542, 552, 579, 628, 631, 642, 655, 677, 693, 707, 751, 755, 770, 772, 804, 850, 864, 868, 872, 937, 946, 964, 966, 976, 985, 996, 998, 1014, 1016, 1032, 1039, 1050, 1060, 1080, 1091, 1099, 1121, 1152, 1158, 1168, 1174, 1178, 1201, 1212, 1220, 1232, 1248, 1275, 1279, 1297, 1308, 1312, 1319, 1329, 1341, 1356, 1358, 1363, 1366, 1367, 1383, 1397, 1402, 1406, 1424, 1434, 1442, 1454, 1463, 1477, 1487, 1492, 1500, 1509, 1518, 1531, 1619, 1648, 2165, 2294, 3000, 3014, 3030, 3032, 3034, 3040, 3041, 3051, 3060, 3061, 3072, 3074, 3083, 3087, 3097, 3134, 3164, 3181, 3186, 3187, 3194, 3201, 3209, 3459
Zero-point energy: 250.7 kcal/mol
Entropy at 298.15 K (vibrations below 60 cm^-1 counted as 60): 681.8 J/(mol K)
Rotational constants (GHz): 0.252, 0.178, 0.118

48
C#C[C@@H]1CCCC[C@@H](OCCS(C)(=O)=O)[C@H]1C#Cc1ccccc1 C20H24O3S
H -0.1011 1.0711 -2.0970
C -2.6041 -0.0842 -4.4605
H -1.9066 3.1192 -1.0752
H 0.8589 1.5868 3.3356
C -2.7335 -1.9373 -1.0230
O -1.5417 1.4405 0.0723
S 0.3408 3.2928 1.8801
C 4.4406 -1.4282 2.9280
O 1.4903 3.1399 1.0297
H -0.9090 1.8135 3.2126
H -3.3663 -0.2788 0.2054
C -0.6505 -2.3377 -2.5281
C -1.1595 2.7203 -0.3797
H -1.8067 -0.9503 0.6439
H 0.3120 -0.6974 -3.4621
H 4.7082 0.7008 3.0189
H 2.1936 -3.0175 0.9449
C -2.4400 -0.6822 -0.2061
C 2.7481 -2.2096 1.4015
C -0.5936 -0.8352 -2.8666
H -1.9604 3.5639 1.4504
H -3.2583 -1.6860 -1.9471
H 3.9477 -3.4960 2.6227
H -0.1881 2.7031 -0.8800
C 0.0221 1.7428 2.6574
H -2.4466 0.8743 -1.6912
C -1.4811 -2.7629 -1.3134
C -1.0657 3.6182 0.8323
H -3.3974 0.2063 -5.1038
C 3.1790 0.1611 1.6230
O 0.3358 4.3084 2.8938
C -1.7061 -0.4180 -3.7277
H -1.7599 -3.8075 -1.4588
C 2.4648 -0.8900 1.0344
H -1.0181 -2.8439 -3.4212
H -3.4190 -2.5500 -0.4361
C -1.7656 0.4628 -0.9377
C 3.7333 -2.4742 2.3436
H 0.3746 -2.6764 -2.3753
H 5.2060 -1.6364 3.6619
H -0.8499 -2.7361 -0.4227
C 0.5871 -0.3085 -0.7274
C 4.1607 -0.1138 2.5662
H 2.9514 1.1798 1.3383
H -0.0230 0.9684 1.8983
C -0.4462 0.1292 -1.6628
C 1.4461 -0.6004 0.0723
H -0.9028 4.6552 0.5359

## C#C[C@@H]1CCCC[C@H](OCCS(C)(=O)=O)[C@@H]1C#Cc1ccccc1, C20H24O3S

Frequencies (harmonic, cm-1): 16, 29, 35, 44, 52, 65, 74, 100, 105, 117, 118, 142, 165, 186, 204, 220, 229, 239, 258, 290, 308, 315, 341, 361, 362, 386, 410, 417, 449, 458, 481, 496, 508, 518, 540, 556, 562, 614, 630, 640, 650, 680, 707, 729, 735, 752, 768, 771, 819, 844, 868, 876, 885, 921, 947, 969, 973, 980, 997, 998, 1000, 1010, 1016, 1021, 1045, 1056, 1066, 1072, 1089, 1101, 1106, 1138, 1146, 1168, 1173, 1188, 1198, 1203, 1221, 1225, 1260, 1274, 1276, 1284, 1308, 1310, 1324, 1335, 1345, 1354, 1357, 1360, 1367, 1378, 1382, 1392, 1397, 1407, 1415, 1434, 1443, 1455, 1463, 1476, 1486, 1492, 1502, 1505, 1519, 1532, 1620, 1648, 2168, 2294, 2986, 3006, 3019, 3024, 3029, 3031, 3041, 3046, 3049, 3059, 3070, 3074, 3076, 3083, 3092, 3132, 3164, 3182, 3184, 3190, 3198, 3204, 3210, 3460
Zero-point energy: 250.6 kcal/mol
Entropy at 298.15 K (vibrations below 60 cm^-1 counted as 60): 680.5 J/(mol K)
Rotational constants (GHz): 0.275, 0.164, 0.118

48
C#C[C@@H]1CCCC[C@H](OCCS(C)(=O)=O)[C@@H]1C#Cc1ccccc1 C20H24O3S
C 0.2903 3.4740 -1.8654
C -0.2681 1.6660 -0.1416
C 0.7733 -2.6891 -0.3657
C -1.9947 -0.3659 0.0346
H 1.5722 -2.7043 -1.1018
C 2.0734 2.4493 0.6405
C -4.0702 -1.4595 -0.6869
C 2.6206 -1.7032 1.5305
H 2.7275 2.0354 -0.1289
O 0.4192 -2.9182 2.2051
O 2.2341 -4.2279 1.1295
C 2.0107 0.5109 -2.7087
H 0.4946 1.5749 1.8280
C -2.6735 -2.5308 0.9718
H 0.7991 4.2082 0.7809
C 1.5469 4.0746 -1.2517
H -4.2564 -0.6271 -1.3507
C 1.1294 1.1524 -2.1932
C -4.9608 -2.5223 -0.6215
H 0.3105 3.6439 -2.9429
H -5.4064 -4.4178 0.2834
C 0.0565 1.9731 -1.6289
H 0.2706 -1.7268 -0.3462
H 3.2881 -1.6394 0.6723
C 0.9151 1.4670 0.8202
H -0.8516 1.7172 -2.1794
H 2.5012 4.5426 0.5977
C -2.9192 -1.4564 0.1090
H 2.7800 0.3030 2.2124
S 1.4626 -3.0209 1.2204
H 2.4252 3.6506 -1.7449
H 1.5480 5.1423 -1.4792
H 2.6456 2.4613 1.5691
H -0.7991 2.5512 0.2212
C -1.1979 0.5417 -0.0310
H 3.1834 -2.0784 2.3862
H -1.7819 -2.5339 1.5836
H 2.7848 -0.0658 -3.1510
C 1.7028 3.8829 0.2561
C -3.5697 -3.5911 1.0283
O 1.3954 0.1371 0.6792
C 1.9931 -0.3677 1.8531
H -0.5887 3.9977 -1.4790
H 1.2447 -0.4847 2.6434
H 0.0714 -3.5005 -0.5489
H -3.3714 -4.4185 1.6949
H -5.8481 -2.5168 -1.2386
C -4.7124 -3.5907 0.2349

## c1ccc(O[N@@]2C[C@H]2[C@@H]2CO2)cc1, C10H11NO2

Frequencies (harmonic, cm-1): 32, 37, 68, 136, 168, 240, 256, 324, 355, 416, 419, 456, 511, 612, 621, 638, 699, 760, 768, 780, 831, 834, 857, 892, 901, 929, 976, 980, 995, 1011, 1016, 1045, 1074, 1100, 1103, 1125, 1160, 1168, 1170, 1171, 1188, 1221, 1252, 1258, 1288, 1328, 1334, 1352, 1472, 1492, 1501, 1527, 1538, 1643, 1648, 3111, 3144, 3164, 3173, 3184, 3192, 3203, 3207, 3212, 3239, 3243
Zero-point energy: 121.1 kcal/mol
Entropy at 298.15 K (vibrations below 60 cm^-1 counted as 60): 437.8 J/(mol K)
Rotational constants (GHz): 1.442, 0.556, 0.474

24
c1ccc(O[N@@]2C[C@H]2[C@@H]2CO2)cc1 C10H11NO2
C 1.9575 -0.4781 -0.4440
C -2.5180 2.2326 -0.3753
C 1.2896 -1.7174 0.0134
C -1.2691 0.1874 -0.2458
H 3.8617 -0.9326 0.5673
O -0.7257 -0.8470 -0.9672
C -1.1359 0.3322 1.1279
H 1.5807 -0.0373 -1.3578
C -1.7070 1.4451 1.7420
H -1.6012 1.5636 2.8112
H 1.6431 -2.0931 0.9650
C 0.7071 -2.6660 -0.9606
H -0.5990 -0.4023 1.7053
C -1.9593 1.1306 -1.0039
C -2.3953 2.3962 1.0027
C 3.3420 -0.2141 -0.0545
H 3.9627 0.4045 -0.6891
O 2.2615 0.4656 0.5864
H -2.0484 0.9843 -2.0708
N -0.1902 -1.8734 -0.1190
H -3.0524 2.9645 -0.9641
H -2.8308 3.2560 1.4903
H 0.6956 -3.7258 -0.7582
H 0.7306 -2.3755 -2.0013